Distorted molecules: computed positions (Å), displacements from the relaxed shape (Å), forces (eV/Å, ±0.009) and work on the way back, half of force times distance (eV); atoms in the order of the SMILES, hydrogens last

C#C/C=C(/C)N(C)C

atom x y z dx dy dz Fx Fy Fz work
C1 -0.330 -3.213 -1.141 0.000 0.000 0.000 -0.004 -0.501 -0.120 0.000
C2 -0.653 -2.047 -1.091 0.000 0.000 0.000 1.922 -3.690 0.679 0.000
C3 -0.820 -0.757 -0.923 0.244 -0.068 0.202 -8.675 -0.011 -7.351 1.800
C4 -0.496 0.368 -0.478 0.000 0.000 0.000 3.304 4.233 3.439 0.000
C5 -0.946 1.752 -0.853 0.000 0.000 0.000 -0.281 -0.337 -0.260 0.000
N6 0.460 0.274 0.497 0.000 0.000 0.000 1.103 1.287 1.290 0.000
C7 0.632 -0.929 1.286 0.000 0.000 0.000 0.022 0.223 0.023 0.000
C8 1.210 1.417 0.967 0.000 0.000 0.000 0.073 -0.132 0.149 0.000
H9 -0.036 -4.231 -1.179 0.000 0.000 0.000 -0.130 -0.025 -0.115 0.000
H10 -1.873 -0.459 -1.802 0.000 0.000 0.000 2.568 -0.873 2.180 0.000
H11 -0.173 2.283 -1.409 0.000 0.000 0.000 0.017 -0.083 0.019 0.000
H12 -1.823 1.688 -1.490 0.000 0.000 0.000 -0.020 -0.038 -0.016 0.000
H13 -1.192 2.347 0.025 0.000 0.000 0.000 0.033 -0.086 0.036 0.000
H14 0.871 -0.635 2.309 0.000 0.000 0.000 0.021 -0.028 -0.001 0.000
H15 1.431 -1.569 0.909 0.000 0.000 0.000 0.000 -0.041 -0.005 0.000
H16 -0.289 -1.503 1.293 0.000 0.000 0.000 -0.007 -0.010 0.031 0.000
H17 2.246 1.121 1.138 0.000 0.000 0.000 0.020 0.054 0.010 0.000
H18 0.811 1.807 1.910 0.000 0.000 0.000 0.023 0.046 0.028 0.000
H19 1.213 2.215 0.234 0.000 0.000 0.000 0.010 0.012 -0.017 0.000

Sum of the work: 1.800 eV. Energy above the relaxed shape: 2.257 eV

COCN(C=O)CC1CCC1

atom x y z dx dy dz Fx Fy Fz work
C1 0.687 -2.002 -1.748 0.002 0.019 0.011 -0.009 -0.861 -0.181 0.009
O2 -0.471 -2.201 -1.012 0.039 -0.001 0.010 -1.187 -0.225 0.579 0.020
C3 -0.260 -2.385 0.371 0.017 -0.015 0.018 -0.311 0.299 -0.584 0.010
N4 0.217 -1.220 1.012 -0.008 -0.021 -0.001 0.469 1.020 0.977 0.013
C5 1.517 -1.121 1.418 0.001 0.016 -0.018 -0.334 -0.865 -0.110 0.006
O6 2.035 -0.184 1.970 0.005 -0.001 -0.013 0.061 0.671 0.192 0.001
C7 -0.673 -0.076 1.237 -0.022 -0.027 0.037 0.230 -0.298 -2.615 0.047
C8 -0.686 0.863 0.008 0.012 -0.021 0.001 -0.765 0.536 0.803 0.010
C9 0.546 1.693 -0.363 -0.013 -0.022 -0.022 0.822 0.557 1.769 0.031
C10 -0.356 2.883 -0.683 0.023 -0.013 -0.006 -1.025 0.591 0.733 0.018
C11 -1.480 2.210 0.207 -0.013 -0.003 0.027 1.460 -0.505 -1.195 0.025
H12 0.393 -1.987 -2.776 -0.009 -0.040 0.027 -0.126 0.208 -0.616 0.012
H13 1.362 -2.833 -1.622 0.007 0.041 0.002 0.476 -0.434 0.116 0.007
H14 1.192 -1.110 -1.486 -0.014 -0.001 -0.026 0.530 1.095 0.254 0.008
H15 -1.225 -2.648 0.800 0.018 -0.009 0.025 -0.037 -0.152 -0.174 0.002
H16 0.460 -3.171 0.526 0.021 0.011 0.004 0.309 -0.482 0.141 -0.001
H17 2.062 -2.054 1.233 -0.004 0.017 -0.005 0.150 -0.142 -0.147 0.001
H18 -1.669 -0.462 1.396 -0.017 -0.034 -0.024 -0.325 -0.062 0.219 -0.001
H19 -0.328 0.486 2.058 -0.043 -0.007 -0.014 0.423 0.427 1.155 0.019
H20 -1.035 0.381 -0.894 0.023 0.032 -0.021 -0.298 -0.432 -0.058 0.010
H21 1.192 1.313 -1.135 -0.026 -0.033 -0.010 0.331 -0.075 -0.205 0.002
H22 1.135 1.924 0.572 -0.014 0.014 0.018 -0.366 -0.375 -1.027 0.009
H23 -0.672 2.885 -1.713 -0.018 -0.011 0.018 -0.044 0.066 -0.405 0.004
H24 -0.087 3.917 -0.377 -0.027 0.022 0.014 0.148 -0.799 -0.286 0.013
H25 -1.392 2.556 1.214 0.025 0.003 -0.001 -0.096 0.174 0.702 0.001
H26 -2.490 2.248 -0.152 0.008 -0.008 0.010 -0.484 0.064 -0.038 0.002

Sum of the work: 0.278 eV. Energy above the relaxed shape: 0.280 eV

CN(/C=C\c1ccc([N+](=O)[O-])cc1)CC=O

atom x y z dx dy dz Fx Fy Fz work
C1 0.467 1.152 1.547 0.113 -0.090 -0.016 0.597 0.573 1.913 0.007
N2 1.682 1.552 0.883 0.107 0.101 0.060 -2.658 -1.421 -5.048 0.365
C3 1.826 1.481 -0.540 0.190 0.041 0.012 -8.470 -4.364 -0.829 0.899
C4 0.760 0.897 -1.561 0.021 -0.093 -0.107 4.390 2.003 5.803 0.358
C5 -0.406 0.073 -1.240 0.007 -0.037 -0.001 3.536 1.260 1.300 0.012
C6 -0.307 -0.989 -0.220 0.020 0.017 0.173 -1.553 0.251 -4.167 0.374
C7 -1.356 -1.888 -0.325 0.048 -0.023 -0.090 -0.366 -1.054 3.916 0.173
C8 -2.599 -1.561 -0.926 -0.028 0.047 0.013 1.315 -0.862 -0.166 0.040
N9 -3.792 -2.612 -0.738 -0.078 -0.104 0.034 3.160 11.380 -7.617 0.844
O10 -3.573 -3.412 -0.041 0.014 0.043 -0.033 1.390 -10.526 8.867 0.363
O11 -4.681 -2.396 -1.482 0.050 -0.136 -0.078 -3.607 -0.047 -1.710 0.020
C12 -2.638 -0.520 -1.814 0.047 0.011 -0.007 0.431 1.199 0.560 -0.015
C13 -1.481 0.428 -1.969 0.119 0.112 -0.015 -4.677 -6.636 2.359 0.668
C14 2.858 1.433 1.503 0.057 0.057 -0.051 -4.129 -4.359 10.463 0.509
C15 3.251 -0.255 1.982 0.001 -0.220 0.102 17.592 31.379 7.384 3.066
O16 2.690 -0.998 1.675 0.042 0.026 0.129 -21.916 -29.452 -11.180 1.564
H17 0.498 1.788 2.446 0.090 -0.036 -0.037 -0.159 -0.537 0.212 0.001
H18 0.193 0.106 1.841 0.019 -0.089 0.020 1.005 0.603 -0.391 0.021
H19 -0.347 1.523 1.022 0.138 -0.075 0.051 -1.425 0.548 -1.295 0.152
H20 2.523 2.060 -0.940 -0.001 0.123 -0.008 3.178 2.220 -1.486 -0.141
H21 0.896 1.285 -2.525 -0.024 -0.006 -0.047 0.107 0.310 -1.189 -0.026
H22 0.656 -1.278 0.158 0.055 -0.069 0.035 0.055 0.185 0.290 0.000
H23 -1.295 -2.737 0.450 0.053 -0.009 0.041 -0.384 0.951 -1.652 0.048
H24 -3.614 -0.387 -2.253 -0.007 -0.014 0.089 0.030 0.487 -0.511 0.026
H25 -1.788 1.173 -2.554 -0.117 0.012 0.072 0.346 3.247 -2.293 0.083
H26 2.684 1.969 2.590 -0.033 0.049 0.088 0.925 -1.058 -2.039 0.131
H27 3.520 1.889 1.048 -0.089 0.035 0.058 6.942 4.010 -4.262 0.362
H28 4.155 -0.188 2.396 -0.030 -0.082 -0.070 4.348 -0.290 2.766 0.150

Sum of the work: 10.056 eV. Energy above the relaxed shape: 9.478 eV

OCC/N=C\C=C/C1CC1

atom x y z dx dy dz Fx Fy Fz work
O1 2.852 3.733 0.106 0.100 0.017 -0.151 -0.779 -4.174 1.779 0.209
C2 1.743 3.546 1.089 0.042 -0.034 -0.101 0.376 4.090 1.383 0.131
C3 0.694 2.522 0.592 -0.001 -0.028 -0.126 8.883 -2.532 10.947 0.659
N4 1.512 1.415 0.381 0.095 0.110 -0.094 -2.495 -8.496 -1.096 0.534
C5 0.820 0.058 0.270 0.059 -0.188 0.083 -2.991 10.935 0.490 1.096
C6 -0.703 0.065 0.099 -0.019 -0.045 0.040 0.130 -2.128 0.238 -0.051
C7 -1.378 -1.108 -0.277 -0.068 -0.082 0.019 -3.267 8.305 2.101 0.209
C8 -0.848 -2.267 -0.561 -0.142 0.056 0.058 11.762 -2.047 -0.139 0.896
C9 -1.412 -3.519 -0.260 0.062 0.054 -0.011 -3.802 -8.129 10.701 0.396
C10 -1.282 -3.191 -1.491 0.100 -0.028 0.191 -4.447 0.539 -17.280 1.880
H11 3.159 2.699 0.122 0.119 -0.117 0.052 -0.822 3.567 -0.504 0.271
H12 1.223 4.629 1.287 -0.008 0.072 -0.001 1.153 -2.350 -0.968 0.089
H13 2.217 3.396 2.177 0.128 0.112 0.007 -1.099 -0.561 -2.402 0.110
H14 0.111 2.881 0.048 -0.123 -0.014 0.259 -7.856 5.180 -10.601 0.926
H15 -0.044 2.515 1.389 0.047 0.092 -0.079 0.119 -1.122 1.309 0.101
H16 1.360 -0.705 -0.033 0.001 -0.061 -0.049 2.731 -3.403 -0.865 -0.126
H17 -1.411 0.894 0.351 -0.121 -0.091 0.103 1.438 -0.464 -0.172 0.075
H18 -2.518 -1.063 -0.292 -0.124 -0.061 0.074 1.461 0.062 -0.082 0.096
H19 0.480 -2.308 -0.594 0.111 0.091 -0.022 -3.880 0.256 0.722 0.212
H20 -0.664 -4.416 0.002 0.234 0.008 -0.076 -1.936 2.174 0.361 0.232
H21 -2.587 -3.544 0.265 -0.169 -0.108 0.008 3.704 -0.151 -1.230 0.310
H22 -1.054 -3.773 -2.626 -0.311 -0.040 -0.287 1.129 1.263 3.755 0.740
H23 -2.168 -2.696 -2.067 0.094 0.049 0.080 0.490 -0.812 1.554 -0.065

Sum of the work: 8.927 eV. Energy above the relaxed shape: 9.363 eV